Electron affinities of radicals (calculated, isolated molecules, 298.15 K, ±0.6 kcal/mol):

| radical | anion | electron affinity (kcal/mol) |
| --- | --- | --- |
| [CH2]C(=O)Nc1ccc(C(N)=O)cc1 | [CH2-]C(=O)Nc1ccc(C(N)=O)cc1 | 49.3 |
| CC(=O)[N]c1ccc(C(N)=O)cc1 | CC(=O)[N-]c1ccc(C(N)=O)cc1 | 69.3 |
| CC(=O)Nc1ccc(C([NH])=O)cc1 | CC(=O)Nc1ccc(C([NH-])=O)cc1 | 73.2 |